Distorted molecules: calculated positions (Å) and forces (eV/Å, ±0.009); atoms in the order of the SMILES, hydrogens last

ON[C@H]1CCCOOC1

Energy above the relaxed shape: 0.536 eV

20
positions, forces
O -0.966 0.026 -2.854 0.670 -0.753 0.179
N 0.377 -0.110 -2.272 -3.239 9.200 1.303
C 0.198 0.286 -0.831 0.631 -1.044 -0.725
C -0.659 -0.728 -0.077 -0.021 0.069 0.107
C -1.214 -0.166 1.231 0.005 -0.037 0.013
C -0.167 0.112 2.293 0.010 0.008 0.009
O 0.906 0.918 1.819 -0.016 0.013 -0.010
O 1.751 0.012 1.058 0.051 -0.002 0.032
C 1.629 0.377 -0.300 -0.006 -0.031 0.100
H -0.869 0.690 -3.539 0.336 -0.002 0.046
H 0.627 -0.965 -2.360 1.559 -7.396 -0.614
H -0.277 1.265 -0.764 0.032 -0.097 -0.459
H -1.496 -0.991 -0.724 0.003 0.010 0.000
H -0.081 -1.637 0.109 -0.008 0.022 0.000
H -1.752 0.758 1.011 -0.008 0.014 -0.004
H -1.941 -0.863 1.653 -0.010 0.003 0.005
H 0.251 -0.810 2.699 -0.005 0.007 -0.003
H -0.591 0.695 3.112 0.005 -0.010 -0.005
H 2.263 -0.355 -0.806 0.000 0.017 0.023
H 2.045 1.370 -0.471 0.011 0.009 0.002

C=C[C@H](Cl)S/C=C/CF

Energy above the relaxed shape: 1.045 eV

17
positions, forces
C 2.126 1.740 -2.654 -1.538 -6.052 0.418
C 1.097 1.936 -1.856 -0.253 2.734 0.881
C 0.266 0.917 -1.285 -2.117 -0.632 1.518
Cl -1.494 1.198 -1.756 0.418 0.027 -0.144
S 0.314 0.941 0.577 1.681 1.859 -1.254
C -0.638 -0.367 0.960 -2.587 -2.043 0.181
C -0.449 -1.125 2.054 0.013 -0.117 -1.826
C -1.379 -2.168 2.435 -1.481 -2.105 0.420
F -0.819 -3.572 2.476 -0.584 2.818 0.076
H 2.388 0.632 -2.983 -0.366 2.645 0.601
H 2.626 2.529 -2.962 2.637 3.245 -1.685
H 0.838 2.992 -1.523 0.358 -1.380 -0.521
H 0.446 -0.070 -1.640 0.401 -0.693 -0.177
H -1.596 -0.526 0.388 1.164 0.188 0.342
H 0.404 -0.998 2.633 1.426 0.234 1.029
H -2.232 -2.261 1.722 0.672 0.133 0.611
H -1.758 -1.912 3.448 0.155 -0.859 -0.470

CC(=O)O/C=C\c1ccc([N+](=O)[O-])cc1

Energy above the relaxed shape: 0.479 eV

24
positions, forces
C -3.295 -2.317 1.230 -0.041 0.017 -0.003
C -3.161 -1.813 -0.171 0.016 0.020 -0.033
O -3.931 -1.985 -1.072 0.011 -0.003 0.023
O -1.994 -1.101 -0.301 -0.037 -0.039 0.050
C -1.720 -0.583 -1.542 0.021 0.040 -0.067
C -0.621 0.137 -1.789 -0.057 -0.046 0.000
C 0.468 0.530 -0.898 0.322 0.337 -0.516
C 0.535 0.195 0.463 0.292 -0.033 0.717
C 1.604 0.609 1.243 0.303 0.709 -1.890
C 2.608 1.393 0.553 -0.483 -2.712 8.727
N 3.738 1.805 1.485 -0.030 0.283 -1.096
O 3.753 1.459 2.658 -0.362 -0.064 -0.496
O 4.596 2.493 0.952 0.236 0.097 0.160
C 2.581 1.717 -0.680 0.456 1.643 -4.991
C 1.509 1.294 -1.447 -0.864 -0.383 -0.459
H -4.225 -2.866 1.326 0.012 0.003 0.000
H -3.279 -1.478 1.923 0.001 0.000 -0.005
H -2.451 -2.960 1.466 0.025 -0.022 0.009
H -2.459 -0.804 -2.297 0.026 0.007 0.017
H -0.533 0.476 -2.813 -0.002 0.006 -0.006
H -0.249 -0.391 0.911 -0.041 -0.020 -0.010
H 1.668 0.357 2.289 0.225 0.150 -0.063
H 3.382 2.306 -1.097 -0.010 0.025 -0.104
H 1.471 1.558 -2.496 -0.017 -0.015 0.033

CC[C@@H]1CC[C@@H]([S@](C)=O)CC1

Energy above the relaxed shape: 1.747 eV

29
positions, forces
C 1.863 0.222 3.315 -0.069 2.500 -0.286
C 1.340 -0.789 2.371 1.663 -1.420 -1.169
C 1.091 -0.323 0.943 -5.976 -1.394 1.550
C -0.161 0.719 0.936 3.703 0.116 0.139
C -0.454 1.161 -0.482 1.481 -1.101 0.071
C -0.744 -0.094 -1.281 0.822 2.455 -3.099
S -1.049 0.380 -3.091 2.038 3.235 3.015
C -2.573 1.137 -2.846 -3.022 2.664 -0.860
O -1.303 -0.822 -3.772 -0.801 -4.315 -2.643
C 0.345 -1.078 -1.348 2.149 0.005 -1.891
C 0.673 -1.481 -0.006 2.455 -2.585 3.584
H 2.735 0.787 2.935 -0.066 -0.644 0.265
H 1.138 1.027 3.504 -0.132 -0.186 -0.219
H 2.025 -0.167 4.286 0.635 -0.588 0.819
H 2.082 -1.638 2.325 -0.649 0.620 0.006
H 0.466 -1.194 2.784 -1.448 -0.769 0.478
H 1.917 0.133 0.663 3.874 2.255 -1.941
H -0.938 0.203 1.430 -1.262 -0.453 0.279
H 0.118 1.596 1.543 -0.185 -0.296 -0.092
H 0.433 1.706 -0.926 -0.989 -0.458 0.511
H -1.302 1.780 -0.431 -1.016 1.035 -0.355
H -1.627 -0.530 -0.997 -2.318 -1.169 0.868
H -2.963 1.543 -3.873 0.879 -0.866 1.619
H -3.381 0.424 -2.503 1.048 0.764 0.026
H -2.466 2.103 -2.227 -0.245 -1.696 -0.602
H 1.309 -0.604 -1.695 -0.979 -0.027 -0.289
H 0.186 -1.935 -2.040 -0.339 0.671 0.515
H -0.099 -2.089 0.469 -0.627 0.426 0.135
H 1.500 -2.280 0.038 -0.622 1.219 -0.434

CO[C@@H]1CC[C@@H](S(C)(=O)=O)CC1

Energy above the relaxed shape: 0.292 eV

28
positions, forces
C -2.877 1.797 2.220 -0.003 0.007 0.004
O -2.006 0.688 2.231 -0.001 0.002 -0.006
C -1.363 0.463 0.991 -0.043 0.001 0.015
C -0.781 -0.935 1.049 0.071 0.041 -0.014
C -0.038 -1.291 -0.236 -0.942 -0.317 -0.443
C 0.968 -0.254 -0.602 3.810 -0.198 3.281
S 1.876 -0.570 -2.078 -0.310 0.031 -0.586
C 2.634 -2.155 -1.874 -0.030 0.043 0.120
O 2.930 0.395 -2.213 -0.054 -0.043 0.139
O 0.881 -0.687 -3.106 0.042 -0.090 -0.384
C 0.464 1.154 -0.590 -0.754 0.462 -0.531
C -0.268 1.483 0.708 0.032 -0.051 0.009
H -3.619 1.705 1.421 0.005 0.001 -0.005
H -2.343 2.742 2.096 0.000 -0.007 0.000
H -3.388 1.809 3.178 0.003 -0.002 0.002
H -2.111 0.510 0.184 0.012 -0.002 0.009
H -1.582 -1.651 1.232 0.010 -0.004 -0.018
H -0.102 -0.983 1.904 0.012 0.008 -0.009
H -0.729 -1.312 -1.081 -0.311 -0.262 0.065
H 0.392 -2.288 -0.142 0.098 0.107 -0.046
H 1.834 -0.297 0.231 -1.563 0.063 -1.551
H 3.201 -2.315 -2.788 -0.013 0.037 -0.006
H 3.302 -2.127 -1.018 0.020 -0.015 0.020
H 1.872 -2.919 -1.768 -0.009 -0.009 0.000
H -0.229 1.205 -1.432 -0.178 0.366 -0.032
H 1.258 1.874 -0.779 0.061 -0.139 -0.009
H -0.684 2.488 0.639 0.016 -0.020 -0.019
H 0.429 1.475 1.550 0.014 -0.011 -0.005

C#C[C@H]1C(=O)NC(=O)[C@@H]1CC

Energy above the relaxed shape: 0.879 eV

20
positions, forces
C -2.350 -0.231 2.038 -2.820 -0.970 3.350
C -1.676 0.192 1.172 3.181 1.555 -3.702
C -0.742 0.648 0.062 -0.600 0.776 2.698
C -0.476 2.194 0.148 3.833 -4.536 -0.580
O -1.227 3.050 0.254 -3.278 3.894 0.496
N 0.939 2.324 -0.003 -1.913 2.988 0.340
C 1.584 1.151 -0.060 3.635 0.413 -0.795
O 2.787 1.034 -0.248 -0.546 0.092 0.206
C 0.676 0.048 0.098 -2.519 -2.819 1.041
C 0.803 -1.060 -0.934 2.356 0.155 -0.450
C -0.002 -2.279 -0.674 -2.796 0.421 -2.436
H -3.050 -0.431 2.854 0.826 -0.013 -0.890
H -1.256 0.504 -0.857 -0.234 -0.316 -1.003
H 1.327 3.303 -0.024 -0.171 -1.925 -0.042
H 0.861 -0.455 1.097 -0.188 0.820 -0.873
H 1.839 -1.399 -0.888 0.305 0.350 -0.196
H 0.674 -0.664 -1.955 -0.219 -0.117 0.368
H 0.120 -2.701 0.283 0.436 -0.692 0.940
H 0.062 -2.993 -1.537 0.452 0.331 1.119
H -1.065 -1.958 -0.758 0.260 -0.405 0.409